# Bond dissociation enthalpy by substituent (computed, gas phase, 298.15 K, ±0.5 kcal/mol)

substituent: molecule, product, bond dissociation enthalpy (kcal/mol)
acetyl: CC(=O)C1CCCCC1, CC(=O)C1C[CH]CCC1 + [H], 98.7
phenyl: c1ccc(C2CCCCC2)cc1, [CH]1CCCC(c2ccccc2)C1 + [H], 98.9
aminomethyl: NCC1CCCCC1, NCC1C[CH]CCC1 + [H], 99.0
chloro: ClC1CCCCC1, ClC1C[CH]CCC1 + [H], 99.1
trifluoromethyl: FC(F)(F)C1CCCCC1, FC(F)(F)C1C[CH]CCC1 + [H], 99.3